**Computed electron affinities of radicals (isolated molecules, 298.15 K, ±1.9 kJ/mol)**

radical: anion; electron affinity (kJ/mol)
- N#C[C]1CC(N)CO1: N#C[C-]1CC(N)CO1; 109.5
- N#C[C]1CC(O)CO1: N#C[C-]1CC(O)CO1; 118.8
- N#CC1CC([NH])CO1: N#CC1CC([NH-])CO1; 156.4
- N#CC1CO[C](C=O)C1: N#CC1CO[C-](C=O)C1; 161.2
- N#C[C]1COC(C=O)C1: N#C[C-]1COC(C=O)C1; 191.4
- N#C[C]1COC(Br)C1: N#C[C-]1COC(Br)C1; 191.7
- N#CC1CC([O])CO1: N#CC1CC([O-])CO1; 263.5